# Computed reaction enthalpies from bond strengths (isolated molecules, 298.15 K, bond dissociation enthalpies in kcal/mol, machine-learned potential, ±0.5 kcal/mol)

OCCCCCC(F)F + ammonia, N -> NCO + CCCCC(F)F; broken C-C in OCCCCCC(F)F 86.4, N-H in ammonia, N 107.2; formed C-N in NCO 88.1, C-H in CCCCC(F)F 101.5; ΔH 193.6 - 189.6 = 4.0 kcal/mol